# Conformers (computed, isolated molecules, atoms numbered as in the SMILES, hydrogens last, machine-learned potential, ±0.4 kJ/mol)

## NCc1cccc2ccc(CO)cc12

| conformer | shape | energy above the lowest (kJ/mol) |
| --- | --- | --- |
| 1 | H15-N1-C2-C3 -174°; N1-C2-C3-C4 113°; C9-C10-C11-O12 -58°; C10-C11-O12-H26 -54° | 0.00 |
| 2 | H15-N1-C2-C3 -54°; N1-C2-C3-C4 104°; C9-C10-C11-O12 -176°; C10-C11-O12-H26 -177° | 3.25 |
| 3 | H15-N1-C2-C3 -57°; N1-C2-C3-C4 -103°; C9-C10-C11-O12 -49°; C10-C11-O12-H26 171° | 5.55 |
| 4 | H15-N1-C2-C3 -70°; N1-C2-C3-C4 -4°; C9-C10-C11-O12 176°; C10-C11-O12-H26 180° | 6.32 |
| 5 | H15-N1-C2-C3 -59°; N1-C2-C3-C4 1°; C9-C10-C11-O12 -91°; C10-C11-O12-H26 48° | 6.50 |

## CO[C@]1(/C=C/c2cc(C=O)c[nH]2)c2nc(N)oc2CC[C@H]1C

| conformer | shape | energy above the lowest (kJ/mol) |
| --- | --- | --- |
| 1 | C1-O2-C3-C4 75°; O2-C3-C4-C5 24°; C4-C5-C6-C7 -173°; C7-C8-C9-O10 0°; N14-C15-N16-H32 -153° | 0.00 |
| 2 | C1-O2-C3-C4 70°; O2-C3-C4-C5 -129°; C4-C5-C6-C7 -179°; C7-C8-C9-O10 0°; N14-C15-N16-H32 20° | 0.72 |
| 3 | C1-O2-C3-C4 54°; O2-C3-C4-C5 -135°; C4-C5-C6-C7 -176°; C7-C8-C9-O10 0°; N14-C15-N16-H32 -153° | 2.12 |
| 4 | C1-O2-C3-C4 70°; O2-C3-C4-C5 -129°; C4-C5-C6-C7 4°; C7-C8-C9-O10 180°; N14-C15-N16-H32 19° | 6.31 |
| 5 | C1-O2-C3-C4 75°; O2-C3-C4-C5 23°; C4-C5-C6-C7 8°; C7-C8-C9-O10 -180°; N14-C15-N16-H32 -153° | 6.54 |

## CO[C@]1(/C=C\c2cc(C=O)c[nH]2)c2nc(N)oc2CC[C@H]1C

| conformer | shape | energy above the lowest (kJ/mol) |
| --- | --- | --- |
| 1 | C1-O2-C3-C4 64°; O2-C3-C4-C5 48°; C4-C5-C6-C7 168°; C7-C8-C9-O10 0°; N14-C15-N16-H32 -20°; hydrogen bond N12-H···O2 1.83 Å | 0.00 |
| 2 | C1-O2-C3-C4 176°; O2-C3-C4-C5 -32°; C4-C5-C6-C7 153°; C7-C8-C9-O10 0°; N14-C15-N16-H32 156°; hydrogen bond N12-H···N14 1.97 Å | 7.04 |
| 3 | C1-O2-C3-C4 65°; O2-C3-C4-C5 29°; C4-C5-C6-C7 177°; C7-C8-C9-O10 0°; N14-C15-N16-H32 152°; hydrogen bond N12-H···O2 1.84 Å | 13.06 |
| 4 | C1-O2-C3-C4 -61°; O2-C3-C4-C5 -27°; C4-C5-C6-C7 143°; C7-C8-C9-O10 0°; N14-C15-N16-H32 -17°; hydrogen bond N12-H···N14 1.97 Å | 15.07 |